**Conformers (computed, gas phase, atoms numbered as in the SMILES, hydrogens last, ±0.004 eV)**

**Nc1ccc(-c2cc(C3CC3)no2)cc1**

conformer: shape, energy above the lowest (eV)
1: H16-N1-C2-C3 -27°; C4-C5-C6-C7 -4°; C7-C8-C9-C10 -37°, 0.000
2: H16-N1-C2-C3 -158°; C4-C5-C6-C7 4°; C7-C8-C9-C10 160°, 0.011

**OCc1ccccc1C(F)F**

1: H12-O1-C2-C3 70°; O1-C2-C3-C4 90°; C7-C8-C9-F10 -127°, 0.000
2: H12-O1-C2-C3 -51°; O1-C2-C3-C4 124°; C7-C8-C9-F10 43°, 0.025
3: H12-O1-C2-C3 168°; O1-C2-C3-C4 124°; C7-C8-C9-F10 123°, 0.029
4: H12-O1-C2-C3 178°; O1-C2-C3-C4 -13°; C7-C8-C9-F10 -129°, 0.040
5: H12-O1-C2-C3 171°; O1-C2-C3-C4 -16°; C7-C8-C9-F10 -2°, 0.057

**C=C(/C=C\[Si](C)(C)C)c1ccco1**

1: C1-C2-C3-C4 -63°; C3-C4-Si5-C6 -156°; C1-C2-C9-C10 173°, 0.000
2: C1-C2-C3-C4 -60°; C3-C4-Si5-C6 -157°; C1-C2-C9-C10 173°, 0.001
3: C1-C2-C3-C4 53°; C3-C4-Si5-C6 -90°; C1-C2-C9-C10 18°, 0.081
4: C1-C2-C3-C4 -51°; C3-C4-Si5-C6 -151°; C1-C2-C9-C10 -17°, 0.082

**CC(C)CC(=O)c1cccc(F)c1**

1: C1-C2-C4-C5 168°; C2-C4-C5-O6 -10°; C4-C5-C7-C8 5°, 0.000
2: C1-C2-C4-C5 62°; C2-C4-C5-O6 -104°; C4-C5-C7-C8 8°, 0.016
3: C1-C2-C4-C5 -171°; C2-C4-C5-O6 64°; C4-C5-C7-C8 14°, 0.045
4: C1-C2-C4-C5 64°; C2-C4-C5-O6 1°; C4-C5-C7-C8 0°, 0.067
5: C1-C2-C4-C5 -64°; C2-C4-C5-O6 82°; C4-C5-C7-C8 -3°, 0.084